Calculated tautomers (isolated molecules, 298.15 K, machine-learned potential, ±3 kJ/mol)

tautomer A,tautomer B,ΔH (A to B) (kJ/mol),ΔG (A to B) (kJ/mol)
O=C(NCCc1ccccc1)OCC1CC1,OC(=NCCc1ccccc1)OCC1CC1,87.1,86.2